**Vibrations (calculated, isolated molecules, harmonic)**

C=C[C@@H]1CCC[C@@](F)(Cc2ncsn2)O1, C10H13FN2OS

Vibrational wavenumbers, cm⁻¹: 26, 45, 71, 94, 133, 147, 182, 242, 276, 282, 321, 370, 378, 429, 456, 470, 508, 538, 572, 591, 639, 661, 700, 757, 817, 837, 852, 878, 879, 896, 910, 918, 946, 950, 984, 1011, 1016, 1031, 1050, 1081, 1103, 1151, 1165, 1197, 1212, 1247, 1250, 1271, 1307, 1315, 1336, 1344, 1358, 1380, 1384, 1388, 1412, 1429, 1453, 1472, 1480, 1490, 1507, 1520, 1698, 2997, 3035, 3041, 3055, 3085, 3089, 3096, 3111, 3142, 3153, 3166, 3233, 3256
Zero-point energy: 587.8 kJ/mol
Entropy at 298.15 K (vibrations below 60 cm^-1 counted as 60): 484.3 J/(mol K)
Rotational constants (GHz): 0.839, 0.426, 0.343

O=CC1C=CC=C1, C6H6O

Vibrational wavenumbers, cm⁻¹: 83, 111, 337, 449, 511, 563, 733, 739, 822, 837, 946, 952, 959, 964, 1022, 1047, 1062, 1113, 1126, 1202, 1259, 1322, 1403, 1410, 1538, 1618, 1770, 2938, 3103, 3214, 3223, 3238, 3244
Zero-point energy: 268.3 kJ/mol
Entropy at 298.15 K (vibrations below 60 cm^-1 counted as 60): 329.1 J/(mol K)
Rotational constants (GHz): 6.800, 2.041, 1.731

NN[C@@H]1CC[C@@H]1S(N)(=O)=O, C4H11N3O2S

Vibrational wavenumbers, cm⁻¹: 68, 127, 152, 166, 190, 225, 251, 287, 355, 364, 416, 471, 476, 510, 601, 624, 667, 730, 759, 852, 889, 908, 951, 975, 984, 1021, 1062, 1090, 1104, 1119, 1174, 1188, 1230, 1242, 1261, 1271, 1291, 1324, 1337, 1365, 1386, 1480, 1501, 1516, 1591, 1677, 3082, 3088, 3096, 3116, 3137, 3153, 3466, 3480, 3538, 3587, 3652
Zero-point energy: 458.3 kJ/mol
Entropy at 298.15 K (vibrations below 60 cm^-1 counted as 60): 414.6 J/(mol K)
Rotational constants (GHz): 1.649, 1.148, 0.832